**Deprotonation enthalpies, computed (gas phase, 298.15 K, ±2 kJ/mol)**

CC(=O)COC(=O)NCC(=O)O

ion formed: atom; deprotonation enthalpy (kJ/mol)
- CC(=O)COC(=O)NCC(=O)[O-]: O; 1370.8
- CC(=O)COC(=O)[N-]CC(=O)O: N; 1417.8
- CC(=O)[CH-]OC(=O)NCC(=O)O: C; 1422.3
- [CH2-]C(=O)COC(=O)NCC(=O)O: C; 1467.8
- CC(=O)COC(=O)N[CH-]C(=O)O: C; 1475.9

C#CC1=CC(OC)C1

- [C-]#CC1=CC(OC)C1: C; 1541.1

C=CCc1nccc(CO)n1

- C=CCc1nccc(C[O-])n1: O; 1520.8

C1CC(C2CN=NN2)C1

- C1CC(C2CN=N[N-]2)C1: N; 1495.6

CSC1(S(=O)(=O)CN(C)C2(CCl)CC(N)CO2)CCCCC1

- CSC1(S(=O)(=O)[CH-]N(C)C2(CCl)CC(N)CO2)CCCCC1: C; 1493.4
- CSC1(S(=O)(=O)CN(C)C2(CCl)CC([NH-])CO2)CCCCC1: N; 1582.5

NCC(N)CF

- [NH-]C(CN)CF: N; 1603.4
- [NH-]CC(N)CF: N; 1616.4